Proton affinities (calculated, isolated molecules, 298.15 K, machine-learned potential, ±0.5 kcal/mol)

CS(=O)(=O)C1CC(O)C(=O)O1:

ion formed	atom	proton affinity (kcal/mol)
CS(=O)(=O)C1CC(O)C(=[OH+])O1	O	192.4
CS(=O)(=[OH+])C1CC(O)C(=O)O1	O	184.2
CS(=O)(=O)C1CC(O)C(=O)[OH+]1	O	175.5

CS(=O)(=O)C1CC(O)OC1=O:

ion formed	atom	proton affinity (kcal/mol)
CS(=O)(=O)C1CC(O)OC1=[OH+]	O	195.7
CS(=O)(=[OH+])C1CC(O)OC1=O	O	194.5